Electron affinities of radicals, computed (gas phase, 298.15 K, from a machine-learned potential, ±2 kJ/mol)

{"radical": "C=C([O])C=Cc1ccc([N+](=O)[O-])cc1", "anion": "C=C([O-])C=Cc1ccc([N+](=O)[O-])cc1", "electron_affinity_kj_per_mol": 248.5}